# Bond lengths and angles of CS(=O)(=O)[C@H]1CC[C@H]1CCO, computed (gas phase, atoms numbered as in the SMILES, hydrogens last)

bond,length (Å)
C1-S2,1.769
S2=O3,1.443
S2=O4,1.433
S2-C5,1.776
C5-C6,1.546
C6-C7,1.546
C7-C8,1.546
C8-C9,1.517
C9-C10,1.524
C10-O11,1.413
C8-C5,1.555

angle,value (degrees)
C1-S2-O3,106.8
C1-S2-O4,107.1
C1-S2-C5,107.8
O3-S2-O4,119.2
O3-S2-C5,108.8
O4-S2-C5,106.7
S2-C5-C6,113.7
S2-C5-C8,120.2
C6-C5-C8,88.5
C5-C6-C7,88.9
C6-C7-C8,88.8
C7-C8-C9,121.0
C7-C8-C5,88.6
C9-C8-C5,123.0